## Computed deprotonation enthalpies (gas phase, 298.15 K, ±0.02 eV)

### COc1ccc2ccc(C(C)=O)cc2n1

ion formed: atom; deprotonation enthalpy (eV)
[CH2-]C(=O)c1ccc2ccc(OC)nc2c1: C; 15.619

### CC(CC(=O)O)OC(=O)CS

CC(CC(=O)[O-])OC(=O)CS: O; 14.596
CC(CC(=O)O)OC(=O)C[S-]: S; 14.845
CC([CH-]C(=O)O)OC(=O)CS: C; 15.360
CC(CC(=O)O)OC(=O)[CH-]S: C; 15.391

### NCC(CO)C(F)(F)F

NCC(C[O-])C(F)(F)F: O; 15.718

### CN(C)c1nc(N)cc(S(C)(=O)=O)n1

CN(C)c1nc([NH-])cc(S(C)(=O)=O)n1: N; 14.900
[CH2-]S(=O)(=O)c1cc(N)nc(N(C)C)n1: C; 15.765